A molecule relaxed and distorted, calculated positions (Å). Atoms in the order of the SMILES, hydrogens last

CC(=O)N/C=C(/C1CC1)[N+](=O)[O-]:

Relaxed:
atom x y z
C1 2.916 0.676 -2.583
C2 2.154 0.947 -1.315
O3 2.317 1.928 -0.628
N4 1.209 -0.020 -1.002
C5 0.410 0.105 0.097
C6 -0.550 -0.736 0.535
C7 -1.378 -0.495 1.732
C8 -1.694 0.912 2.152
C9 -2.772 0.046 1.569
N10 -0.816 -1.979 -0.156
O11 -1.639 -2.733 0.338
O12 -0.203 -2.232 -1.202
H13 3.886 1.159 -2.518
H14 3.040 -0.389 -2.766
H15 2.368 1.108 -3.418
H16 1.079 -0.841 -1.573
H17 0.598 1.003 0.666
H18 -1.252 -1.219 2.525
H19 -1.324 1.725 1.545
H20 -1.717 1.113 3.211
H21 -3.096 0.269 0.563
H22 -3.535 -0.344 2.224

0.594 eV higher:
atom x y z
C1 2.920 0.662 -2.602
C2 2.168 0.956 -1.325
O3 2.322 1.920 -0.661
N4 1.229 -0.038 -1.013
C5 0.430 0.101 0.034
C6 -0.533 -0.779 0.538
C7 -1.367 -0.518 1.753
C8 -1.688 0.907 2.158
C9 -2.766 0.074 1.553
N10 -0.820 -1.945 -0.104
O11 -1.645 -2.723 0.334
O12 -0.175 -2.254 -1.189
H13 3.900 1.168 -2.492
H14 2.990 -0.416 -2.751
H15 2.370 1.115 -3.402
H16 1.081 -0.830 -1.616
H17 0.607 1.020 0.684
H18 -1.262 -1.211 2.521
H19 -1.370 1.715 1.572
H20 -1.759 1.115 3.194
H21 -3.064 0.266 0.588
H22 -3.559 -0.342 2.246